# Bond lengths and angles, calculated (gas phase, atoms numbered as in the SMILES, hydrogens last)

## NC/N=C\C=C\c1ccc(F)cc1

| bond | length (Å) |
| --- | --- |
| N1-C2 | 1.443 |
| C2-N3 | 1.463 |
| N3=C4 | 1.277 |
| C4-C5 | 1.459 |
| C5=C6 | 1.345 |
| C6-C7 | 1.461 |
| C7:C8 | 1.401 |
| C8:C9 | 1.386 |
| C9:C10 | 1.386 |
| C10-F11 | 1.341 |
| C10:C12 | 1.381 |
| C12:C13 | 1.389 |
| C13:C7 | 1.398 |

| angle | value (degrees) |
| --- | --- |
| N1-C2-N3 | 113.2 |
| C2-N3-C4 | 118.7 |
| N3-C4-C5 | 128.1 |
| C4-C5-C6 | 120.3 |
| C5-C6-C7 | 127.3 |
| C6-C7-C8 | 123.0 |
| C6-C7-C13 | 118.7 |
| C8-C7-C13 | 118.3 |
| C7-C8-C9 | 121.0 |
| C8-C9-C10 | 118.7 |
| C9-C10-F11 | 118.7 |
| C9-C10-C12 | 122.2 |
| F11-C10-C12 | 119.0 |
| C10-C12-C13 | 118.2 |

## NC/N=C/C=C\c1ccco1

| bond | length (Å) |
| --- | --- |
| N1-C2 | 1.446 |
| C2-N3 | 1.458 |
| N3=C4 | 1.278 |
| C4-C5 | 1.455 |
| C5=C6 | 1.348 |
| C6-C7 | 1.440 |
| C7:C8 | 1.366 |
| C8:C9 | 1.426 |
| C9:C10 | 1.355 |
| C10:O11 | 1.359 |
| O11:C7 | 1.366 |

| angle | value (degrees) |
| --- | --- |
| N1-C2-N3 | 113.0 |
| C2-N3-C4 | 116.3 |
| N3-C4-C5 | 119.7 |
| C4-C5-C6 | 127.2 |
| C5-C6-C7 | 130.1 |
| C6-C7-C8 | 129.6 |
| C6-C7-O11 | 120.9 |
| C8-C7-O11 | 109.5 |
| C7-C8-C9 | 106.7 |
| C8-C9-C10 | 105.9 |
| C9-C10-O11 | 110.8 |
| C10-O11-C7 | 107.0 |

## NC/N=C\C=C/c1ccco1

| bond | length (Å) |
| --- | --- |
| N1-C2 | 1.444 |
| C2-N3 | 1.462 |
| N3=C4 | 1.281 |
| C4-C5 | 1.461 |
| C5=C6 | 1.351 |
| C6-C7 | 1.439 |
| C7:C8 | 1.367 |
| C8:C9 | 1.425 |
| C9:C10 | 1.356 |
| C10:O11 | 1.357 |
| O11:C7 | 1.365 |

| angle | value (degrees) |
| --- | --- |
| N1-C2-N3 | 113.0 |
| C2-N3-C4 | 119.3 |
| N3-C4-C5 | 126.2 |
| C4-C5-C6 | 126.5 |
| C5-C6-C7 | 130.5 |
| C6-C7-C8 | 129.3 |
| C6-C7-O11 | 121.1 |
| C8-C7-O11 | 109.5 |
| C7-C8-C9 | 106.7 |
| C8-C9-C10 | 105.8 |
| C9-C10-O11 | 110.9 |
| C10-O11-C7 | 107.1 |

## NC/N=C\C=C\c1ccco1

| bond | length (Å) |
| --- | --- |
| N1-C2 | 1.443 |
| C2-N3 | 1.463 |
| N3=C4 | 1.278 |
| C4-C5 | 1.457 |
| C5=C6 | 1.346 |
| C6-C7 | 1.436 |
| C7:C8 | 1.365 |
| C8:C9 | 1.427 |
| C9:C10 | 1.356 |
| C10:O11 | 1.357 |
| O11:C7 | 1.364 |

| angle | value (degrees) |
| --- | --- |
| N1-C2-N3 | 113.2 |
| C2-N3-C4 | 118.5 |
| N3-C4-C5 | 127.9 |
| C4-C5-C6 | 120.5 |
| C5-C6-C7 | 125.2 |
| C6-C7-C8 | 131.7 |
| C6-C7-O11 | 118.4 |
| C8-C7-O11 | 109.8 |
| C7-C8-C9 | 106.5 |
| C8-C9-C10 | 105.9 |
| C9-C10-O11 | 110.9 |
| C10-O11-C7 | 106.9 |

## N/N=C/C=C\C(F)(F)F

| bond | length (Å) |
| --- | --- |
| N1-N2 | 1.363 |
| N2=C3 | 1.285 |
| C3-C4 | 1.447 |
| C4=C5 | 1.339 |
| C5-C6 | 1.494 |
| C6-F7 | 1.343 |
| C6-F8 | 1.343 |
| C6-F9 | 1.336 |

| angle | value (degrees) |
| --- | --- |
| N1-N2-C3 | 116.8 |
| N2-C3-C4 | 118.1 |
| C3-C4-C5 | 126.0 |
| C4-C5-C6 | 123.6 |
| C5-C6-F7 | 112.6 |
| C5-C6-F8 | 112.6 |
| C5-C6-F9 | 110.8 |
| F7-C6-F8 | 106.2 |
| F7-C6-F9 | 107.1 |
| F8-C6-F9 | 107.1 |

## N/N=C/C=C/[C@@H]1CO1

| bond | length (Å) |
| --- | --- |
| N1-N2 | 1.375 |
| N2=C3 | 1.282 |
| C3-C4 | 1.446 |
| C4=C5 | 1.340 |
| C5-C6 | 1.468 |
| C6-C7 | 1.465 |
| C7-O8 | 1.425 |
| O8-C6 | 1.437 |

| angle | value (degrees) |
| --- | --- |
| N1-N2-C3 | 116.6 |
| N2-C3-C4 | 120.1 |
| C3-C4-C5 | 123.1 |
| C4-C5-C6 | 123.0 |
| C5-C6-C7 | 121.2 |
| C5-C6-O8 | 115.9 |
| C7-C6-O8 | 58.8 |
| C6-C7-O8 | 59.6 |
| C7-O8-C6 | 61.6 |